## Conformers, calculated (isolated molecules, atoms numbered as in the SMILES, hydrogens last, ±0.1 kcal/mol)

### CC(=O)O/C=C\Oc1ccccc1

{"conformer": "1", "shape": "C1-C2-O4-C5 -179°; C2-O4-C5-C6 -180°; C5-C6-O7-C8 151°; C6-O7-C8-C9 156°", "energy_above_the_lowest_kcal_per_mol": 0.00}
{"conformer": "2", "shape": "C1-C2-O4-C5 178°; C2-O4-C5-C6 178°; C5-C6-O7-C8 151°; C6-O7-C8-C9 155°", "energy_above_the_lowest_kcal_per_mol": 0.02}
{"conformer": "3", "shape": "C1-C2-O4-C5 179°; C2-O4-C5-C6 173°; C5-C6-O7-C8 -148°; C6-O7-C8-C9 25°", "energy_above_the_lowest_kcal_per_mol": 0.03}
{"conformer": "4", "shape": "C1-C2-O4-C5 177°; C2-O4-C5-C6 -135°; C5-C6-O7-C8 44°; C6-O7-C8-C9 -150°", "energy_above_the_lowest_kcal_per_mol": 1.01}

### CC(C)(C)ON[C@@H]1C[C@@H]2[C@H](C#N)Cc3cccnc3[C@@H]2O1

{"conformer": "1", "shape": "C1-C2-O5-N6 -60°; C2-O5-N6-C7 -148°; O5-N6-C7-C8 60°", "energy_above_the_lowest_kcal_per_mol": 0.00}
{"conformer": "2", "shape": "C1-C2-O5-N6 -62°; C2-O5-N6-C7 132°; O5-N6-C7-C8 43°", "energy_above_the_lowest_kcal_per_mol": 1.48}
{"conformer": "3", "shape": "C1-C2-O5-N6 -173°; C2-O5-N6-C7 137°; O5-N6-C7-C8 47°", "energy_above_the_lowest_kcal_per_mol": 1.50}
{"conformer": "4", "shape": "C1-C2-O5-N6 -62°; C2-O5-N6-C7 152°; O5-N6-C7-C8 -83°", "energy_above_the_lowest_kcal_per_mol": 1.70}
{"conformer": "5", "shape": "C1-C2-O5-N6 61°; C2-O5-N6-C7 131°; O5-N6-C7-C8 -177°", "energy_above_the_lowest_kcal_per_mol": 1.84}

### CC(C)(C)ON[C@@H]1C[C@@H]2[C@H](O1)c1ncccc1C[C@@H]2C#N

{"conformer": "1", "shape": "C1-C2-O5-N6 -178°; C2-O5-N6-C7 -144°; O5-N6-C7-C8 56°", "energy_above_the_lowest_kcal_per_mol": 0.00}
{"conformer": "2", "shape": "C1-C2-O5-N6 60°; C2-O5-N6-C7 145°; O5-N6-C7-C8 -78°", "energy_above_the_lowest_kcal_per_mol": 1.37}
{"conformer": "3", "shape": "C1-C2-O5-N6 -178°; C2-O5-N6-C7 -149°; O5-N6-C7-C8 61°", "energy_above_the_lowest_kcal_per_mol": 1.54}

### CC(C)(C)ON[C@@H]1C[C@H]2[C@H](C#N)Cc3cccnc3[C@@H]2O1

{"conformer": "1", "shape": "C1-C2-O5-N6 -60°; C2-O5-N6-C7 -145°; O5-N6-C7-C8 57°", "energy_above_the_lowest_kcal_per_mol": 0.00}
{"conformer": "2", "shape": "C1-C2-O5-N6 178°; C2-O5-N6-C7 130°; O5-N6-C7-C8 38°", "energy_above_the_lowest_kcal_per_mol": 0.81}
{"conformer": "3", "shape": "C1-C2-O5-N6 177°; C2-O5-N6-C7 -132°; O5-N6-C7-C8 -174°", "energy_above_the_lowest_kcal_per_mol": 1.88}